**Reaction energies (computed, isolated molecules, 298.15 K, ±0.04 eV)**

reaction: type; ΔH (eV); Gibbs energy of reaction (eV)
CCc1nc2ccc(NC(C)=O)cc2[nH]1 + chlorine, ClCl → CCc1nc2c(Cl)cc(NC(C)=O)cc2[nH]1 + hydrogen chloride, Cl: chlorination of the aromatic ring; -1.241; -1.218
CCc1nc2ccc(NC(C)=O)cc2[nH]1 + nitric acid, O[N+](=O)[O-] → CCc1nc2c([N+](=O)[O-])cc(NC(C)=O)cc2[nH]1 + water, O: nitration of the aromatic ring with nitric acid; -1.154; -1.090